## Deprotonation enthalpies of C=CC=CC(C=O)CC(C)=O (calculated, gas phase, 298.15 K, ±0.02 eV)

ion formed	atom	deprotonation enthalpy (eV)
C=CC=C[C-](C=O)CC(C)=O	C	14.650
C=CC=CC(C=O)[CH-]C(C)=O	C	15.266
C=CC=CC(C=O)CC([CH2-])=O	C	15.478